Reaction thermochemistry (calculated, gas phase, 298.15 K, machine-learned potential, ±3 kJ/mol)

| reaction | reaction enthalpy (kJ/mol) | Gibbs energy of reaction (kJ/mol) | log10 K |
| --- | --- | --- | --- |
| 2-diazomethylpyridine ([N-]=[N+]=Cc1ccccn1) + chlorine (ClCl) = [N-]=[N+]=Cc1cc(Cl)ccn1 + hydrogen chloride (Cl) | -123 | -121 | 21.2 |
| 2-diazomethylpyridine ([N-]=[N+]=Cc1ccccn1) + water (O) = 2-hydroxymethylpyridine (OCc1ccccn1) + nitrogen (N#N) | -221 | -219 | 38.3 |
| 2-diazomethylpyridine ([N-]=[N+]=Cc1ccccn1) + chlorine (ClCl) = [N-]=[N+]=Cc1ncccc1Cl + hydrogen chloride (Cl) | -121 | -119 | 20.9 |
| 2-diazomethylpyridine ([N-]=[N+]=Cc1ccccn1) + nitric acid (O[N+](=O)[O-]) = [N-]=[N+]=Cc1ncccc1[N+](=O)[O-] + water (O) | -117 | -110 | 19.2 |
| 2-diazomethylpyridine ([N-]=[N+]=Cc1ccccn1) + nitric acid (O[N+](=O)[O-]) = [N-]=[N+]=Cc1cccc([N+](=O)[O-])n1 + water (O) | -121 | -115 | 20.2 |
| 2-azidopyridine ([N-]=[N+]=Nc1ccccn1) + nitric acid (O[N+](=O)[O-]) = [N-]=[N+]=Nc1ncccc1[N+](=O)[O-] + water (O) | -94 | -89 | 15.5 |
| 2-azidopyridine ([N-]=[N+]=Nc1ccccn1) + chlorine (ClCl) = [N-]=[N+]=Nc1ncccc1Cl + hydrogen chloride (Cl) | -111 | -109 | 19.1 |
| 2-azidopyridine ([N-]=[N+]=Nc1ccccn1) + nitric acid (O[N+](=O)[O-]) = [N-]=[N+]=Nc1cccc([N+](=O)[O-])n1 + water (O) | -116 | -111 | 19.4 |
| 2-azidopyridine ([N-]=[N+]=Nc1ccccn1) + acetylene (C#C) = c1ccc(-n2ccnn2)nc1 | -262 | -210 | 36.7 |
| 2-azidopyridine ([N-]=[N+]=Nc1ccccn1) + hydrogen ([H][H]) = 2-aminopyridine (Nc1ccccn1) + nitrogen (N#N) | -332 | -340 | 59.5 |
| 2-azidopyridine ([N-]=[N+]=Nc1ccccn1) + chlorine (ClCl) = [N-]=[N+]=Nc1cc(Cl)ccn1 + hydrogen chloride (Cl) | -121 | -119 | 20.8 |
| 3-silylpyridine ([SiH3]c1cccnc1) + chlorine (ClCl) = [SiH3]c1cnccc1Cl + hydrogen chloride (Cl) | -129 | -124 | 21.7 |
| 3-silylpyridine ([SiH3]c1cccnc1) + chlorine (ClCl) = [SiH3]c1ccc(Cl)nc1 + hydrogen chloride (Cl) | -129 | -127 | 22.3 |
| 3-silylpyridine ([SiH3]c1cccnc1) + nitric acid (O[N+](=O)[O-]) = O=[N+]([O-])c1ccncc1[SiH3] + water (O) | -128 | -117 | 20.5 |
| 3-silylpyridine ([SiH3]c1cccnc1) + nitric acid (O[N+](=O)[O-]) = O=[N+]([O-])c1ccc([SiH3])cn1 + water (O) | -119 | -113 | 19.9 |